Conformers (calculated, isolated molecules, atoms numbered as in the SMILES, hydrogens last, machine-learned potential, ±0.4 kJ/mol)

O=C(Oc1cnccn1)[C@H]1CC[C@@H]2CCCNCN[C@@H]2CC1:

conformer	shape	energy above the lowest (kJ/mol)
1	O1-C2-O3-C4 -3°; C2-O3-C4-C5 75°; O1-C2-C10-C11 -28°	0.0
2	O1-C2-O3-C4 2°; C2-O3-C4-C5 -62°; O1-C2-C10-C11 -114°	0.4
3	O1-C2-O3-C4 -2°; C2-O3-C4-C5 66°; O1-C2-C10-C11 -30°	8.7
4	O1-C2-O3-C4 -10°; C2-O3-C4-C5 109°; O1-C2-C10-C11 -30°	9.0
5	O1-C2-O3-C4 10°; C2-O3-C4-C5 -106°; O1-C2-C10-C11 -100°	9.1

O=C(Oc1cnccn1)N(c1ncncn1)c1nnon1:

conformer	shape	energy above the lowest (kJ/mol)
1	O1-C2-O3-C4 8°; C2-O3-C4-C5 59°; O1-C2-N10-C11 18°; C2-N10-C11-N12 -153°; C2-N10-C17-N18 -123°	0.0
2	O1-C2-O3-C4 -3°; C2-O3-C4-C5 -88°; O1-C2-N10-C11 -10°; C2-N10-C11-N12 150°; C2-N10-C17-N18 -63°	0.0
3	O1-C2-O3-C4 10°; C2-O3-C4-C5 52°; O1-C2-N10-C11 -157°; C2-N10-C11-N12 24°; C2-N10-C17-N18 -116°	1.0
4	O1-C2-O3-C4 3°; C2-O3-C4-C5 91°; O1-C2-N10-C11 -164°; C2-N10-C11-N12 -153°; C2-N10-C17-N18 66°	1.6
5	O1-C2-O3-C4 5°; C2-O3-C4-C5 -59°; O1-C2-N10-C11 -157°; C2-N10-C11-N12 -157°; C2-N10-C17-N18 -118°	3.1

O=C(Oc1cncnc1NO)c1coc2c1CNCC2:

conformer	shape	energy above the lowest (kJ/mol)
1	O1-C2-O3-C4 -2°; C2-O3-C4-C5 -127°; N8-C9-N10-O11 7°; C9-N10-O11-H24 -1°; O1-C2-C12-C13 -178°; hydrogen bond N10-H···O1 2.05 Å; hydrogen bond O11-H···N8 1.92 Å	0.0
2	O1-C2-O3-C4 -1°; C2-O3-C4-C5 -128°; N8-C9-N10-O11 7°; C9-N10-O11-H24 0°; O1-C2-C12-C13 2°; hydrogen bond N10-H···O1 2.05 Å; hydrogen bond O11-H···N8 1.92 Å	1.0
3	O1-C2-O3-C4 4°; C2-O3-C4-C5 -87°; N8-C9-N10-O11 -15°; C9-N10-O11-H24 11°; O1-C2-C12-C13 178°; hydrogen bond O11-H···N8 1.95 Å	7.0
4	O1-C2-O3-C4 0°; C2-O3-C4-C5 -55°; N8-C9-N10-O11 18°; C9-N10-O11-H24 -12°; O1-C2-C12-C13 178°; hydrogen bond O11-H···N8 1.95 Å	7.1
5	O1-C2-O3-C4 -2°; C2-O3-C4-C5 56°; N8-C9-N10-O11 17°; C9-N10-O11-H24 -12°; O1-C2-C12-C13 0°; hydrogen bond O11-H···N8 1.95 Å	8.6

O=C(Oc1cncnc1S(=O)(=O)[C@H]1CCCCN1)[C@@H]1CNCOC1:

conformer	shape	energy above the lowest (kJ/mol)
1	O1-C2-O3-C4 6°; C2-O3-C4-C5 -112°; N8-C9-S10-O11 -167°; C9-S10-C13-C14 173°; O1-C2-C19-C20 149°; S10 on C13 equatorial; C2 on C19 axial	0.0
2	O1-C2-O3-C4 -2°; C2-O3-C4-C5 103°; N8-C9-S10-O11 -178°; C9-S10-C13-C14 -43°; O1-C2-C19-C20 122°; hydrogen bond N21-H···O11 2.10 Å	4.5
3	O1-C2-O3-C4 5°; C2-O3-C4-C5 -101°; N8-C9-S10-O11 -65°; C9-S10-C13-C14 53°; O1-C2-C19-C20 147°; S10 on C13 equatorial; C2 on C19 axial	7.5
4	O1-C2-O3-C4 10°; C2-O3-C4-C5 -90°; N8-C9-S10-O11 157°; C9-S10-C13-C14 -64°; O1-C2-C19-C20 -166°	9.4
5	O1-C2-O3-C4 -1°; C2-O3-C4-C5 -113°; N8-C9-S10-O11 -47°; C9-S10-C13-C14 159°; O1-C2-C19-C20 -66°; hydrogen bond N21-H···O12 2.06 Å	11.0

O=C(Oc1cnnc2[nH]cnc12)c1ccccc1:

conformer	shape	energy above the lowest (kJ/mol)
1	O1-C2-O3-C4 -8°; C2-O3-C4-C5 120°; O1-C2-C13-C14 175°	0.0
2	O1-C2-O3-C4 -6°; C2-O3-C4-C5 121°; O1-C2-C13-C14 -179°	0.0
3	O1-C2-O3-C4 1°; C2-O3-C4-C5 -43°; O1-C2-C13-C14 7°	2.7
4	O1-C2-O3-C4 3°; C2-O3-C4-C5 -83°; O1-C2-C13-C14 -175°	2.8

O=C(Oc1cnncc1Br)n1cnc(C#Cc2cnn[nH]2)n1:

conformer	shape	energy above the lowest (kJ/mol)
1	O1-C2-O3-C4 7°; C2-O3-C4-C5 -108°; O1-C2-N11-C12 0°	0.0
2	O1-C2-O3-C4 0°; C2-O3-C4-C5 -70°; O1-C2-N11-C12 -1°	2.8
3	O1-C2-O3-C4 6°; C2-O3-C4-C5 -109°; O1-C2-N11-C12 0°	3.0
4	O1-C2-O3-C4 8°; C2-O3-C4-C5 -108°; O1-C2-N11-C12 -177°	5.2
5	O1-C2-O3-C4 -3°; C2-O3-C4-C5 62°; O1-C2-N11-C12 176°	6.9